Calculated vibrations (isolated molecules, harmonic)

N[C@@H]1NC(=O)[C@@H]1Cc1ccccc1, C10H12N2O

Frequencies (harmonic, cm-1): 38, 74, 98, 112, 171, 203, 280, 329, 365, 375, 415, 458, 479, 520, 551, 607, 628, 700, 718, 753, 761, 796, 813, 822, 870, 915, 926, 946, 971, 996, 1011, 1019, 1052, 1101, 1105, 1144, 1168, 1174, 1206, 1214, 1232, 1245, 1257, 1299, 1319, 1339, 1370, 1382, 1398, 1456, 1477, 1490, 1535, 1630, 1653, 1666, 1842, 3041, 3073, 3085, 3090, 3173, 3181, 3189, 3197, 3207, 3515, 3602, 3611
Zero-point energy: 130.7 kcal/mol
Entropy at 298.15 K (vibrations below 60 cm^-1 counted as 60): 438.5 J/(mol K)
Rotational constants (GHz): 1.349, 0.630, 0.531

CC(C)(S)CCc1ccccc1, C11H16S

Frequencies (harmonic, cm-1): 21, 33, 75, 115, 170, 210, 238, 262, 284, 295, 307, 338, 372, 395, 410, 454, 516, 579, 623, 629, 711, 763, 776, 825, 858, 861, 895, 926, 950, 962, 986, 1003, 1008, 1019, 1041, 1050, 1076, 1096, 1143, 1173, 1194, 1198, 1226, 1237, 1259, 1311, 1324, 1339, 1364, 1389, 1403, 1422, 1476, 1488, 1491, 1493, 1503, 1508, 1517, 1533, 1633, 1655, 2693, 3008, 3025, 3034, 3048, 3056, 3099, 3102, 3111, 3123, 3125, 3166, 3168, 3184, 3195, 3206
Zero-point energy: 151.2 kcal/mol
Entropy at 298.15 K (vibrations below 60 cm^-1 counted as 60): 466.1 J/(mol K)
Rotational constants (GHz): 1.872, 0.358, 0.333

CCO[C@@]12CC[C@@H]1C[C@@H](/C=N\c1ccc3c(c1)CC3)C2, C18H23NO

Frequencies (harmonic, cm-1): 13, 18, 31, 55, 86, 92, 112, 130, 148, 159, 194, 246, 270, 291, 296, 311, 341, 387, 402, 412, 420, 442, 480, 491, 567, 578, 601, 615, 681, 695, 728, 748, 770, 781, 811, 823, 829, 844, 853, 886, 892, 899, 912, 916, 932, 944, 956, 960, 967, 983, 1040, 1044, 1059, 1074, 1084, 1097, 1100, 1109, 1135, 1138, 1154, 1175, 1185, 1190, 1193, 1193, 1211, 1212, 1230, 1234, 1240, 1249, 1256, 1268, 1284, 1288, 1304, 1311, 1319, 1333, 1339, 1345, 1371, 1403, 1420, 1434, 1458, 1469, 1470, 1481, 1487, 1492, 1494, 1500, 1506, 1509, 1533, 1635, 1647, 1707, 2995, 3024, 3029, 3030, 3048, 3056, 3063, 3065, 3067, 3068, 3078, 3090, 3097, 3109, 3111, 3117, 3125, 3128, 3132, 3134, 3176, 3192, 3194
Zero-point energy: 233.8 kcal/mol
Entropy at 298.15 K (vibrations below 60 cm^-1 counted as 60): 577.3 J/(mol K)
Rotational constants (GHz): 0.688, 0.158, 0.154

O=C(O)c1cccc(C(=O)NCCO)c1, C10H11NO4

Frequencies (harmonic, cm-1): 26, 44, 58, 75, 90, 150, 168, 184, 212, 275, 317, 361, 396, 416, 431, 453, 500, 511, 544, 605, 611, 639, 681, 694, 744, 776, 797, 827, 843, 900, 944, 969, 990, 1016, 1017, 1055, 1101, 1111, 1126, 1136, 1173, 1188, 1223, 1262, 1292, 1316, 1336, 1349, 1381, 1392, 1403, 1471, 1477, 1485, 1511, 1517, 1573, 1633, 1656, 1717, 1798, 2998, 3051, 3083, 3115, 3196, 3199, 3214, 3224, 3663, 3684, 3776
Zero-point energy: 128.9 kcal/mol
Entropy at 298.15 K (vibrations below 60 cm^-1 counted as 60): 496.7 J/(mol K)
Rotational constants (GHz): 1.268, 0.283, 0.239

C[S@@](=O)[C@@H](Cc1ccc(N)cc1)N=O, C9H12N2O2S

Frequencies (harmonic, cm-1): 34, 46, 55, 69, 93, 148, 185, 215, 222, 271, 276, 290, 318, 357, 403, 413, 418, 445, 495, 543, 577, 630, 652, 689, 705, 732, 811, 830, 840, 859, 900, 924, 950, 956, 979, 986, 1034, 1069, 1102, 1116, 1144, 1149, 1201, 1218, 1237, 1295, 1306, 1337, 1339, 1358, 1370, 1449, 1472, 1473, 1484, 1560, 1571, 1633, 1658, 1676, 3052, 3057, 3078, 3120, 3154, 3160, 3169, 3174, 3179, 3184, 3567, 3669
Zero-point energy: 127.4 kcal/mol
Entropy at 298.15 K (vibrations below 60 cm^-1 counted as 60): 503.8 J/(mol K)
Rotational constants (GHz): 1.295, 0.332, 0.302

NC(=O)[C@@H]1C(=O)NC(=O)[C@@H]1Br, C5H5BrN2O3

Frequencies (harmonic, cm-1): 58, 58, 119, 142, 173, 210, 307, 371, 392, 424, 457, 559, 588, 617, 644, 647, 670, 721, 755, 764, 901, 906, 1002, 1066, 1139, 1185, 1190, 1232, 1273, 1306, 1364, 1375, 1403, 1628, 1772, 1805, 1852, 3026, 3186, 3554, 3620, 3711
Zero-point energy: 68.9 kcal/mol
Entropy at 298.15 K (vibrations below 60 cm^-1 counted as 60): 424.4 J/(mol K)
Rotational constants (GHz): 0.985, 0.831, 0.546